Calculated vibrations (gas phase, harmonic)

C[P@@](CNCCN)[C@@H]1Cc2c[nH]c(Cl)c2[C@H]1B(O)O, C11H20BClN3O2P:

Frequencies (harmonic, cm-1): 23, 39, 46, 71, 76, 86, 102, 110, 118, 142, 172, 182, 189, 196, 227, 229, 256, 271, 283, 312, 317, 340, 370, 373, 426, 450, 490, 526, 540, 580, 591, 614, 617, 664, 705, 726, 738, 751, 753, 804, 813, 836, 852, 870, 881, 892, 927, 953, 964, 968, 973, 1008, 1027, 1038, 1049, 1084, 1092, 1133, 1151, 1163, 1168, 1176, 1196, 1204, 1223, 1227, 1247, 1272, 1281, 1287, 1310, 1316, 1327, 1332, 1346, 1370, 1384, 1418, 1443, 1463, 1468, 1470, 1476, 1487, 1503, 1505, 1509, 1528, 1566, 1637, 1662, 2965, 2967, 2991, 3005, 3028, 3032, 3057, 3060, 3074, 3092, 3106, 3115, 3125, 3268, 3432, 3495, 3509, 3597, 3683, 3848
Zero-point energy: 846 kJ/mol
Entropy at 298.15 K (vibrations below 60 cm^-1 counted as 60): 623.7 J/(mol K)
Rotational constants (GHz): 0.451, 0.197, 0.164

C[P@@](CNCCN)[C@H]1Cc2c[nH]c(Cl)c2[C@@H]1B(O)O, C11H20BClN3O2P:

Frequencies (harmonic, cm-1): 22, 32, 40, 61, 75, 84, 100, 106, 117, 159, 173, 188, 191, 219, 234, 252, 259, 272, 288, 298, 316, 327, 370, 412, 425, 449, 484, 507, 534, 581, 598, 614, 636, 664, 688, 729, 738, 749, 754, 776, 802, 812, 844, 853, 868, 898, 910, 945, 955, 977, 990, 1005, 1012, 1038, 1051, 1083, 1092, 1134, 1144, 1160, 1165, 1182, 1186, 1204, 1225, 1238, 1250, 1272, 1284, 1290, 1311, 1320, 1329, 1334, 1375, 1382, 1395, 1413, 1420, 1461, 1465, 1469, 1476, 1486, 1492, 1496, 1498, 1509, 1567, 1638, 1655, 2959, 2965, 2990, 3021, 3029, 3050, 3051, 3066, 3066, 3070, 3105, 3106, 3125, 3268, 3398, 3506, 3509, 3606, 3683, 3847
Zero-point energy: 845 kJ/mol
Entropy at 298.15 K (vibrations below 60 cm^-1 counted as 60): 623.2 J/(mol K)
Rotational constants (GHz): 0.504, 0.183, 0.154

C[P@@](CNCCN)[C@H]1Cc2c[nH]c(Cl)c2[C@H]1B(O)O, C11H20BClN3O2P:

Frequencies (harmonic, cm-1): 11, 52, 58, 74, 97, 99, 118, 129, 133, 161, 168, 185, 195, 223, 240, 260, 261, 268, 277, 301, 334, 346, 381, 421, 434, 460, 506, 527, 547, 558, 612, 615, 632, 650, 699, 713, 724, 739, 753, 755, 794, 804, 833, 854, 868, 899, 904, 937, 943, 948, 981, 1001, 1035, 1044, 1054, 1062, 1078, 1093, 1124, 1148, 1158, 1169, 1187, 1191, 1209, 1236, 1254, 1269, 1283, 1300, 1312, 1314, 1321, 1332, 1348, 1358, 1391, 1418, 1428, 1456, 1468, 1476, 1481, 1485, 1493, 1495, 1508, 1520, 1564, 1634, 1654, 2995, 3007, 3009, 3017, 3032, 3036, 3051, 3055, 3076, 3079, 3097, 3122, 3134, 3268, 3488, 3524, 3571, 3636, 3684, 3850
Zero-point energy: 847 kJ/mol
Entropy at 298.15 K (vibrations below 60 cm^-1 counted as 60): 611.8 J/(mol K)
Rotational constants (GHz): 0.481, 0.218, 0.168